Electron affinities of radicals, computed (gas phase, 298.15 K, from a machine-learned potential, ±2 kJ/mol)

radical: anion, electron affinity (kJ/mol)
- CC(=O)OOC(=O)CC[NH]: CC(=O)OOC(=O)CC[NH-], 121
- CC(=O)OOC(=O)C[O]: CC(=O)OOC(=O)C[O-], 278
- CC(=O)OOC(=O)C[S]: CC(=O)OOC(=O)C[S-], 277
- CC(=O)OOC(=O)[CH][SiH3]: CC(=O)OOC(=O)[CH-][SiH3], 277